## Calculated reaction enthalpies from bond strengths (isolated molecules, 298.15 K, bond dissociation enthalpies in kJ/mol, machine-learned potential, ±2 kJ/mol)

CC(=O)Oc1cc(Cc2ccccc2)[nH]n1 + [H][H] → C + O=COc1cc(Cc2ccccc2)[nH]n1; broken C-C in CC(=O)Oc1cc(Cc2ccccc2)[nH]n1 392.2, H-H in [H][H] 435.4; formed C-H in C 438.0, C-H in O=COc1cc(Cc2ccccc2)[nH]n1 411.4; ΔH 827.6 - 849.4 = -21.8 kJ/mol

COCCC(=O)OC + N → COC(=O)CCN + CO; broken C-O in COCCC(=O)OC 359.1, N-H in N 448.6; formed C-N in COC(=O)CCN 364.2, O-H in CO 438.1; ΔH 807.7 - 802.3 = 5.4 kJ/mol